**Calculated isomers (gas phase, 298.15 K)**

C12H11N3O (±0.7 kcal/mol)

isomer: ΔH relative to the lowest isomer listed (kcal/mol)
NC(=O)c1ccc(Cc2ccccc2)nn1: 21.5
C#Cc1ncc2c(OC)cc(CC)nc2n1: 63.6
COCc1cc(-c2ccc(C#N)cc2)n[nH]1: 41.4
NC(=O)c1ncccc1-c1ccc(N)cc1: 0.0
CC(=O)Nc1ccc(-c2ccccc2)nn1: 22.2
CC(=O)Cc1ccnc(-c2ccncc2)n1: 17.7
O=Cc1nccnc1CNc1ccccc1: 33.3
CC(=O)N/C=C\C=N\c1ccc(C#N)cc1: 23.4
CN(CC#N)C(=O)Cc1ccc(C#N)cc1: 26.3
O=Cc1cccc(CNc2cnccn2)c1: 28.4
CN(C)c1cc(-c2ccc(C#N)cc2)no1: 57.7
CC(=O)c1nccc(-c2ccc(N)cc2)n1: 13.7

C13H26O (±0.2 kcal/mol)

CC[C@H]1CC[C@H](C(C)(C)C)C[C@@H]1OC: 0.1
CC[C@H]1CC[C@@H](C(C)(C)C)C[C@@H]1OC: 1.8
CC[C@H]1CC[C@@H](C(C)(C)C)C[C@H]1OC: 1.3
CC[C@H]1CC[C@H](C(C)(C)C)C[C@H]1OC: 0.0

C17H26N2OS (±0.3 kcal/mol)

CCOc1cccc2c1NCC[C@]1(N(C)C)CSCC[C@@H]21: 0.0
CCOc1cccc2c1NCC[C@]1(N(C)C)CSCC[C@H]21: 0.4

C16H14N2 (±0.3 kcal/mol)

Cc1ccc([C@H]2N[C@@H]2c2ccc(C#N)cc2)cc1: 0.0
Cc1ccc([C@H]2N[C@H]2c2ccc(C#N)cc2)cc1: 2.9